Computed bond lengths and angles (gas phase, atoms numbered as in the SMILES, hydrogens last)

**O=[N+]([O-])c1ccc(C2=C[C@H](Cl)C2)cc1**

bond	length (Å)
O1=N2	1.222
N2-O3	1.222
N2-C4	1.468
C4:C5	1.385
C5:C6	1.388
C6:C7	1.397
C7-C8	1.455
C8=C9	1.348
C9-C10	1.500
C10-Cl11	1.785
C10-C12	1.555
C7:C13	1.401
C13:C14	1.383
C14:C4	1.389
C12-C8	1.518
C5-H15	1.078
C6-H16	1.081
C9-H17	1.080
C10-H18	1.086
C12-H19	1.090
C12-H20	1.088
C13-H21	1.081
C14-H22	1.078

angle	value (degrees)
O1-N2-O3	124.8
O1-N2-C4	117.6
O3-N2-C4	117.6
N2-C4-C5	118.8
N2-C4-C14	118.8
C5-C4-C14	122.4
C4-C5-C6	118.4
C5-C6-C7	120.8
C6-C7-C8	119.8
C6-C7-C13	119.2
C8-C7-C13	121.0
C7-C8-C9	134.8
C7-C8-C12	130.9
C9-C8-C12	94.3

**O=[N+]([O-])c1ccc([C@H]2C=C(Br)C2)cc1**

bond	length (Å)
O1=N2	1.222
N2-O3	1.222
N2-C4	1.467
C4:C5	1.384
C5:C6	1.389
C6:C7	1.394
C7-C8	1.501
C8-C9	1.522
C9=C10	1.336
C10-Br11	1.866
C10-C12	1.504
C7:C13	1.398
C13:C14	1.386
C14:C4	1.387
C12-C8	1.575
C5-H15	1.078
C6-H16	1.082
C8-H17	1.090
C9-H18	1.079
C12-H19	1.089
C12-H20	1.089
C13-H21	1.082
C14-H22	1.079

angle	value (degrees)
O1-N2-O3	124.8
O1-N2-C4	117.6
O3-N2-C4	117.6
N2-C4-C5	118.9
N2-C4-C14	118.9
C5-C4-C14	122.2
C4-C5-C6	118.4
C5-C6-C7	121.0
C6-C7-C8	120.4
C6-C7-C13	119.0
C8-C7-C13	120.6
C7-C8-C9	117.1
C7-C8-C12	116.0
C9-C8-C12	86.4

**O=[N+]([O-])c1ccc([C@H]2C=C(S)C2)cc1**

bond	length (Å)
O1=N2	1.222
N2-O3	1.222
N2-C4	1.467
C4:C5	1.388
C5:C6	1.386
C6:C7	1.398
C7-C8	1.501
C8-C9	1.518
C9=C10	1.343
C10-S11	1.738
C10-C12	1.511
C7:C13	1.394
C13:C14	1.389
C14:C4	1.385
C12-C8	1.573
C5-H15	1.078
C6-H16	1.082
C8-H17	1.091
C9-H18	1.080
S11-H19	1.338
C12-H20	1.089
C12-H21	1.089
C13-H22	1.082
C14-H23	1.078

angle	value (degrees)
O1-N2-O3	124.7
O1-N2-C4	117.6
O3-N2-C4	117.7
N2-C4-C5	118.9
N2-C4-C14	118.9
C5-C4-C14	122.2
C4-C5-C6	118.5
C5-C6-C7	120.9
C6-C7-C8	120.6
C6-C7-C13	118.9
C8-C7-C13	120.5
C7-C8-C9	117.8
C7-C8-C12	115.9
C9-C8-C12	85.8

**O=[N+]([O-])c1ccc([C@H]2C=C(c3ccco3)C2)cc1**

bond	length (Å)
O1=N2	1.223
N2-O3	1.223
N2-C4	1.467
C4:C5	1.388
C5:C6	1.386
C6:C7	1.398
C7-C8	1.501
C8-C9	1.517
C9=C10	1.346
C10-C11	1.434
C11:C12	1.363
C12:C13	1.428
C13:C14	1.356
C14:O15	1.358
C10-C16	1.512
C7:C17	1.394
C17:C18	1.389
C18:C4	1.384
C16-C8	1.574
O15:C11	1.365
C5-H19	1.078
C6-H20	1.082
C8-H21	1.091
C9-H22	1.080
C12-H23	1.076
C13-H24	1.075
C14-H25	1.074
C16-H26	1.090
C16-H27	1.090
C17-H28	1.082
C18-H29	1.078

angle	value (degrees)
O1-N2-O3	124.7
O1-N2-C4	117.6
O3-N2-C4	117.7
N2-C4-C5	118.9
N2-C4-C18	118.9
C5-C4-C18	122.2
C4-C5-C6	118.5
C5-C6-C7	121.0
C6-C7-C8	120.4
C6-C7-C17	118.9
C8-C7-C17	120.8
C7-C8-C9	117.4
C7-C8-C16	116.1
C9-C8-C16	85.5

**O=[N+]([O-])c1ccc([C@H]2C=CC2)cc1**

bond	length (Å)
O1=N2	1.223
N2-O3	1.222
N2-C4	1.467
C4:C5	1.387
C5:C6	1.386
C6:C7	1.398
C7-C8	1.499
C8-C9	1.518
C9=C10	1.339
C10-C11	1.512
C7:C12	1.395
C12:C13	1.389
C13:C4	1.385
C11-C8	1.575
C5-H14	1.078
C6-H15	1.082
C8-H16	1.091
C9-H17	1.081
C10-H18	1.080
C11-H19	1.089
C11-H20	1.090
C12-H21	1.082
C13-H22	1.078

angle	value (degrees)
O1-N2-O3	124.7
O1-N2-C4	117.6
O3-N2-C4	117.7
N2-C4-C5	118.9
N2-C4-C13	118.9
C5-C4-C13	122.2
C4-C5-C6	118.5
C5-C6-C7	121.0
C6-C7-C8	120.6
C6-C7-C12	118.8
C8-C7-C12	120.5
C7-C8-C9	118.2
C7-C8-C11	116.4
C9-C8-C11	85.2

**OB(O)C1=C[C@H](CCl)C1**

bond	length (Å)
O1-B2	1.367
B2-O3	1.359
B2-C4	1.554
C4=C5	1.348
C5-C6	1.515
C6-C7	1.507
C7-Cl8	1.790
C6-C9	1.559
C9-C4	1.528
O1-H10	0.957
O3-H11	0.959
C5-H12	1.082
C6-H13	1.091
C7-H14	1.088
C7-H15	1.087
C9-H16	1.091
C9-H17	1.090

angle	value (degrees)
O1-B2-O3	118.5
O1-B2-C4	122.4
O3-B2-C4	119.1
B2-C4-C5	133.4
B2-C4-C9	133.7
C5-C4-C9	92.9
C4-C5-C6	95.1
C5-C6-C7	115.0
C5-C6-C9	85.6
C7-C6-C9	115.6
C6-C7-Cl8	110.7
C6-C9-C4	86.5